Reaction energies (calculated, isolated molecules, 298.15 K, from a machine-learned potential, ±2 kJ/mol)

reaction	ΔH (kJ/mol)	Gibbs energy of reaction (kJ/mol)
OCN=CCBr + N = NCC=NCO + Br	14.8	16.2
OCN=CCBr + ClCl = OC(Cl)N=CCBr + Cl	-140.6	-137.1
OCN=CCC1CC1 + ClCl = OCN=CCC1CC1Cl + Cl	-117.1	-115.4
OCN=CCC1CC1 + C = CC1CC1 + CC=NCO	9.9	1.6
OCN=CCCc1ccccc1 + O[N+](=O)[O-] = O=[N+]([O-])c1ccc(CCC=NCO)cc1 + O	-126.0	-119.5
OCN=CCCc1ccccc1 + ClCl = OCN=CCC(Cl)c1ccccc1 + Cl	-121.0	-117.3
OCN=CCF = O=CN=CCF + [H][H]	56.7	21.0
OCN=CCF + ClCl = OCN=CC(F)Cl + Cl	-127.5	-124.9
OCN=CCS + C = C=NCO + CCS	34.0	26.5
OCN=CCS + [H][H] = OCNCCS	-95.2	-57.2
OCN=CCc1ccccc1 + [H][H] = OCNCCc1ccccc1	-96.8	-58.6
OCN=CCc1ccccc1 + ClCl = OCN=CC(Cl)c1ccccc1 + Cl	-116.1	-113.6